**Bond strengths of Nc1ccc(-c2ccc([SiH3])o2)cc1, computed (isolated molecules, 298.15 K, machine-learned potential, ±0.6 kcal/mol)**

bond: radicals formed; bond dissociation enthalpy (kcal/mol)
N-H: [NH]c1ccc(-c2ccc([SiH3])o2)cc1 + [H]; 88.6
Si-H: Nc1ccc(-c2ccc([SiH2])o2)cc1 + [H]; 89.9
C-N: [NH2] + [SiH3]c1ccc(-c2cc[c]cc2)o1; 104.7
C-Si: Nc1ccc(-c2cc[c]o2)cc1 + [SiH3]; 107.7
C-H: Nc1c[c]c(-c2ccc([SiH3])o2)cc1 + [H]; 112.6
C-H: Nc1[c]cc(-c2ccc([SiH3])o2)cc1 + [H]; 113.3
C-H: Nc1ccc(-c2c[c]c([SiH3])o2)cc1 + [H]; 119.2
C-H: Nc1ccc(-c2[c]cc([SiH3])o2)cc1 + [H]; 119.4
C-C: Nc1cc[c]cc1 + [SiH3]c1cc[c]o1; 128.7